# Reaction enthalpies from bond strengths, calculated (isolated molecules, 298.15 K, bond dissociation enthalpies in kcal/mol, from a machine-learned potential, ±0.6 kcal/mol)

O=CC1CC1Oc1cccc2ncncc12 + ClCl -> Cl + O=CC1CC1Oc1c(Cl)ccc2ncncc12; broken H-C in O=CC1CC1Oc1cccc2ncncc12 113.6, Cl-Cl in ClCl 57.8; formed H-Cl in Cl 103.0, C-Cl in O=CC1CC1Oc1c(Cl)ccc2ncncc12 92.6; ΔH 171.4 - 195.6 = -24.2 kcal/mol

Clc1ccc(C2CC2)[nH]1 + O -> Oc1ccc(C2CC2)[nH]1 + Cl; broken C-Cl in Clc1ccc(C2CC2)[nH]1 101.7, O-H in O 118.6; formed C-O in Oc1ccc(C2CC2)[nH]1 115.3, Cl-H in Cl 103.0; ΔH 220.3 - 218.3 = 2.0 kcal/mol